Calculated conformers (gas phase, atoms numbered as in the SMILES, hydrogens last, machine-learned potential, ±0.1 kcal/mol)

**C[Si](C)(C)[C@]1(C(=O)OCCl)CSCN[C@H]1/N=C/c1c[nH]nc1CO**

| conformer | shape | relative energy (kcal/mol) |
| --- | --- | --- |
| 1 | C1-Si2-C5-C6 84°; Si2-C5-C6-O7 -88°; C5-C6-O8-C9 -180°; C6-O8-C9-Cl10 -171°; N14-C15-N16-C17 -119°; Si2 on C5 axial; C6 on C5 equatorial; N16 on C15 axial; hydrogen bond O24-H···N16 1.90 Å | 0.00 |
| 2 | C1-Si2-C5-C6 -33°; Si2-C5-C6-O7 112°; C5-C6-O8-C9 177°; C6-O8-C9-Cl10 -150°; N14-C15-N16-C17 -1°; Si2 on C5 equatorial; C6 on C5 axial; N16 on C15 equatorial; hydrogen bond N14-H···O7 2.27 Å | 0.22 |
| 3 | C1-Si2-C5-C6 -166°; Si2-C5-C6-O7 -55°; C5-C6-O8-C9 179°; C6-O8-C9-Cl10 -175°; N14-C15-N16-C17 -93°; Si2 on C5 equatorial; C6 on C5 axial; N16 on C15 equatorial; hydrogen bond O24-H···N21 2.08 Å | 2.56 |
| 4 | C1-Si2-C5-C6 -86°; Si2-C5-C6-O7 -107°; C5-C6-O8-C9 176°; C6-O8-C9-Cl10 -163°; N14-C15-N16-C17 -123°; Si2 on C5 axial; C6 on C5 equatorial; N16 on C15 axial; hydrogen bond O24-H···N21 2.09 Å | 3.20 |
| 5 | C1-Si2-C5-C6 -44°; Si2-C5-C6-O7 -60°; C5-C6-O8-C9 -179°; C6-O8-C9-Cl10 178°; N14-C15-N16-C17 -95°; Si2 on C5 equatorial; C6 on C5 axial; N16 on C15 equatorial | 3.79 |

**C[Si](C)(C)[C@]1(C(=O)OCCl)CSCN[C@H]1/N=C\c1c[nH]nc1CO**

| conformer | shape | relative energy (kcal/mol) |
| --- | --- | --- |
| 1 | C1-Si2-C5-C6 -37°; Si2-C5-C6-O7 118°; C5-C6-O8-C9 -178°; C6-O8-C9-Cl10 -88°; N14-C15-N16-C17 -81°; Si2 on C5 equatorial; C6 on C5 axial; N16 on C15 equatorial; hydrogen bond N14-H···O7 2.24 Å; hydrogen bond O24-H···N21 2.11 Å | 0.00 |
| 2 | C1-Si2-C5-C6 -85°; Si2-C5-C6-O7 -102°; C5-C6-O8-C9 179°; C6-O8-C9-Cl10 96°; N14-C15-N16-C17 -94°; Si2 on C5 axial; C6 on C5 equatorial; N16 on C15 axial | 1.55 |
| 3 | C1-Si2-C5-C6 85°; Si2-C5-C6-O7 119°; C5-C6-O8-C9 -178°; C6-O8-C9-Cl10 -178°; N14-C15-N16-C17 -91°; Si2 on C5 equatorial; C6 on C5 axial; N16 on C15 equatorial; hydrogen bond N14-H···O7 2.12 Å; hydrogen bond O24-H···N14 1.91 Å | 2.04 |
| 4 | C1-Si2-C5-C6 -164°; Si2-C5-C6-O7 -59°; C5-C6-O8-C9 -176°; C6-O8-C9-Cl10 84°; N14-C15-N16-C17 -84°; Si2 on C5 equatorial; C6 on C5 axial; N16 on C15 equatorial | 2.22 |
| 5 | C1-Si2-C5-C6 80°; Si2-C5-C6-O7 -53°; C5-C6-O8-C9 178°; C6-O8-C9-Cl10 -172°; N14-C15-N16-C17 -83°; Si2 on C5 equatorial; C6 on C5 axial; N16 on C15 equatorial; hydrogen bond O24-H···N21 2.10 Å | 2.58 |